## Bond dissociation enthalpy by substituent (computed, isolated molecules, 298.15 K, ±2 kJ/mol)

substituent: molecule; product; bond dissociation enthalpy (kJ/mol)
methyl: Cc1cccc(NCN)c1; Cc1cccc([N]CN)c1 + [H]; 370
ethyl: CCc1cccc(NCN)c1; CCc1cccc([N]CN)c1 + [H]; 371
carbamoyl: NCNc1cccc(C(N)=O)c1; NC[N]c1cccc(C(N)=O)c1 + [H]; 374
dimethylamino: CN(C)c1cccc(NCN)c1; CN(C)c1cccc([N]CN)c1 + [H]; 371
hydroxy: NCNc1cccc(O)c1; NC[N]c1cccc(O)c1 + [H]; 374
trifluoromethyl: NCNc1cccc(C(F)(F)F)c1; NC[N]c1cccc(C(F)(F)F)c1 + [H]; 376
cyano: N#Cc1cccc(NCN)c1; N#Cc1cccc([N]CN)c1 + [H]; 378
fluoro: NCNc1cccc(F)c1; NC[N]c1cccc(F)c1 + [H]; 374
methoxycarbonyl: COC(=O)c1cccc(NCN)c1; COC(=O)c1cccc([N]CN)c1 + [H]; 375
carboxy: NCNc1cccc(C(=O)O)c1; NC[N]c1cccc(C(=O)O)c1 + [H]; 375
amino: NCNc1cccc(N)c1; NC[N]c1cccc(N)c1 + [H]; 371
bromo: NCNc1cccc(Br)c1; NC[N]c1cccc(Br)c1 + [H]; 374
acetoxy: CC(=O)Oc1cccc(NCN)c1; CC(=O)Oc1cccc([N]CN)c1 + [H]; 377
H: NCNc1ccccc1; NC[N]c1ccccc1 + [H]; 371
acetyl: CC(=O)c1cccc(NCN)c1; CC(=O)c1cccc([N]CN)c1 + [H]; 376
methylthio: CSc1cccc(NCN)c1; CSc1cccc([N]CN)c1 + [H]; 372
vinyl: C=Cc1cccc(NCN)c1; C=Cc1cccc([N]CN)c1 + [H]; 372
chloro: NCNc1cccc(Cl)c1; NC[N]c1cccc(Cl)c1 + [H]; 375
phenyl: NCNc1cccc(-c2ccccc2)c1; NC[N]c1cccc(-c2ccccc2)c1 + [H]; 372
cyclopropyl: NCNc1cccc(C2CC2)c1; NC[N]c1cccc(C2CC2)c1 + [H]; 371

H: CC(=O)OC(C)CC#N; CC(=O)O[CH]CC#N + [CH3]; 386
methoxycarbonyl: COC(=O)CC(CC#N)OC(C)=O; [CH2]C(=O)OC + CC(=O)O[CH]CC#N; 368
methylsulfonyl: CC(=O)OC(CC#N)CS(C)(=O)=O; CC(=O)O[CH]CC#N + [CH2]S(C)(=O)=O; 390
methoxymethyl: COCCC(CC#N)OC(C)=O; [CH2]COC + CC(=O)O[CH]CC#N; 389
dimethylamino: CC(=O)OC(CC#N)CN(C)C; CC(=O)O[CH]CC#N + [CH2]N(C)C; 350
4-aminophenyl: CC(=O)OC(CC#N)Cc1ccc(N)cc1; CC(=O)O[CH]CC#N + [CH2]c1ccc(N)cc1; 336
allyl: C=CCCC(CC#N)OC(C)=O; [CH2]CC=C + CC(=O)O[CH]CC#N; 386

vinyl: C=CC(C)CC(F)(F)F; [CH2]C(C=C)CC(F)(F)F + [H]; 428
carboxy: CC(CC(F)(F)F)C(=O)O; [CH2]C(CC(F)(F)F)C(=O)O + [H]; 430
dimethylamino: CC(CC(F)(F)F)N(C)C; [CH2]C(CC(F)(F)F)N(C)C + [H]; 424
phenyl: CC(CC(F)(F)F)c1ccccc1; [CH2]C(CC(F)(F)F)c1ccccc1 + [H]; 427
formyl: CC(C=O)CC(F)(F)F; [CH2]C(C=O)CC(F)(F)F + [H]; 426
mercapto: CC(S)CC(F)(F)F; [CH2]C(S)CC(F)(F)F + [H]; 421
isopropyl: CC(C)C(C)CC(F)(F)F; [CH2]C(CC(F)(F)F)C(C)C + [H]; 423
carbamoyl: CC(CC(F)(F)F)C(N)=O; [CH2]C(CC(F)(F)F)C(N)=O + [H]; 428
aminomethyl: CC(CN)CC(F)(F)F; [CH2]C(CN)CC(F)(F)F + [H]; 426
methyl: CC(C)CC(F)(F)F; [CH2]C(C)CC(F)(F)F + [H]; 427
phosphono: CC(CC(F)(F)F)P(=O)(O)O; [CH2]C(CC(F)(F)F)P(=O)(O)O + [H]; 424
benzyl: CC(Cc1ccccc1)CC(F)(F)F; [CH2]C(Cc1ccccc1)CC(F)(F)F + [H]; 429
acetamido: CC(=O)NC(C)CC(F)(F)F; [CH2]C(CC(F)(F)F)NC(C)=O + [H]; 429
hydroxy: CC(O)CC(F)(F)F; [CH2]C(O)CC(F)(F)F + [H]; 433
cyclopropyl: CC(CC(F)(F)F)C1CC1; [CH2]C(CC(F)(F)F)C1CC1 + [H]; 427
methoxycarbonyl: COC(=O)C(C)CC(F)(F)F; [CH2]C(CC(F)(F)F)C(=O)OC + [H]; 430
amino: CC(N)CC(F)(F)F; [CH2]C(N)CC(F)(F)F + [H]; 429
bromo: CC(Br)CC(F)(F)F; [CH2]C(Br)CC(F)(F)F + [H]; 417
methoxy: COC(C)CC(F)(F)F; [CH2]C(CC(F)(F)F)OC + [H]; 427
fluoro: CC(F)CC(F)(F)F; [CH2]C(F)CC(F)(F)F + [H]; 433